Conformers of FC(F)(F)O[C@]12CC[C@@H](Br)C[C@@H]1NCCCN2, computed (gas phase, atoms numbered as in the SMILES, hydrogens last, machine-learned potential, ±0.004 eV)

conformer: shape, relative energy (eV)
- 1: F1-C2-O5-C6 -78°; C2-O5-C6-C7 -80°; O5 on C6 axial; N17 on C6 equatorial; Br10 on C9 axial; N13 on C12 equatorial, 0.000
- 2: F1-C2-O5-C6 45°; C2-O5-C6-C7 -84°; O5 on C6 axial; N17 on C6 equatorial; Br10 on C9 axial; N13 on C12 equatorial, 0.071
- 3: F1-C2-O5-C6 164°; C2-O5-C6-C7 -78°; O5 on C6 axial; N17 on C6 equatorial; Br10 on C9 axial; N13 on C12 equatorial, 0.093
- 4: F1-C2-O5-C6 165°; C2-O5-C6-C7 -84°; O5 on C6 axial; N17 on C6 equatorial; Br10 on C9 axial; N13 on C12 equatorial, 0.160
- 5: F1-C2-O5-C6 44°; C2-O5-C6-C7 180°; O5 on C6 axial; N17 on C6 equatorial; Br10 on C9 axial; N13 on C12 equatorial, 0.237